**Heats of reaction (computed, gas phase, 298.15 K, ±0.8 kcal/mol)**

reaction	type	ΔH (kcal/mol)	Gibbs energy of reaction (kcal/mol)
[N-]=[N+]=NC(=O)CCCCC(F)(F)F + C#C (acetylene) = O=C(CCCCC(F)(F)F)n1ccnn1	addition of acetylene to the azide	-60.1	-47.2
[N-]=[N+]=NC(=O)CCCCC(F)(F)F + ClCl (chlorine) = [N-]=[N+]=NC(=O)CC(Cl)CCC(F)(F)F + Cl (hydrogen chloride)	chlorination of a saturated carbon	-30.1	-29.4
[N-]=[N+]=NC(=O)CCCCC(F)(F)F = O=C=NCCCCC(F)(F)F + N#N (nitrogen)	rearrangement of the acyl azide to the isocyanate	-53.4	-64.8
[N-]=[N+]=NC(=O)CCCCC(F)(F)F + ClCl (chlorine) = [N-]=[N+]=NC(=O)C(Cl)CCCC(F)(F)F + Cl (hydrogen chloride)	chlorination of a saturated carbon	-25.5	-25.1